Computed bond dissociation enthalpies of COCC1CC=CCC1 (isolated molecules, 298.15 K, machine-learned potential, ±0.5 kcal/mol)

bond,radicals formed,bond dissociation enthalpy (kcal/mol)
C-O,[CH3] (methyl radical) + [O]CC1CC=CCC1,83.5
C-H,COCC1C[CH]C=CC1 + [H] (hydrogen atom),84.0
C-H,COCC1[CH]C=CCC1 + [H] (hydrogen atom),84.3
C-C,[CH2]OC + [CH]1CC=CCC1,86.1
C-O,C[O] (methoxy radical) + [CH2]C1CC=CCC1,86.1
C-H,CO[CH]C1CC=CCC1 + [H] (hydrogen atom),95.3
C-H,[CH2]OCC1CC=CCC1 + [H] (hydrogen atom),96.1
C-H,COC[C]1CC=CCC1 + [H] (hydrogen atom),98.2
C-H,COCC1[CH]CC=CC1 + [H] (hydrogen atom),99.1
C-H,COCC1C[C]=CCC1 + [H] (hydrogen atom),109.4
C-H,COCC1CC=[C]CC1 + [H] (hydrogen atom),109.5